## Vibrations (calculated, isolated molecules, harmonic)

### C=CC[C@@H](C=C)C[C@@H](C=C)c1ccco1, C14H18O

Harmonic vibrations (cm^-1): 25, 54, 62, 69, 77, 82, 111, 140, 157, 183, 217, 272, 286, 331, 347, 365, 420, 469, 502, 557, 584, 610, 643, 678, 704, 740, 758, 817, 864, 876, 895, 898, 922, 934, 935, 938, 941, 958, 975, 1020, 1023, 1026, 1028, 1028, 1063, 1086, 1097, 1117, 1152, 1163, 1182, 1209, 1234, 1258, 1265, 1289, 1305, 1317, 1319, 1335, 1338, 1360, 1380, 1397, 1420, 1460, 1460, 1465, 1479, 1494, 1551, 1641, 1690, 1691, 1694, 3009, 3029, 3037, 3048, 3062, 3095, 3121, 3140, 3140, 3140, 3153, 3154, 3232, 3234, 3239, 3256, 3266, 3290
Zero-point energy: 742 kJ/mol
Entropy at 298.15 K (vibrations below 60 cm^-1 counted as 60): 531.5 J/(mol K)
Rotational constants (GHz): 0.644, 0.472, 0.413

### C=CC[C@@H](C=C)C[C@@H](C=C)c1ccncc1, C15H19N

Harmonic vibrations (cm^-1): 27, 39, 46, 62, 80, 86, 97, 142, 146, 207, 216, 232, 306, 323, 336, 360, 386, 406, 446, 511, 513, 569, 586, 659, 677, 684, 748, 761, 794, 836, 842, 889, 902, 924, 937, 940, 940, 968, 978, 983, 1003, 1004, 1010, 1024, 1026, 1028, 1039, 1084, 1091, 1101, 1112, 1154, 1185, 1220, 1228, 1242, 1265, 1267, 1274, 1305, 1317, 1323, 1329, 1338, 1364, 1369, 1384, 1394, 1446, 1456, 1458, 1466, 1489, 1494, 1529, 1609, 1644, 1688, 1689, 1691, 3019, 3022, 3029, 3038, 3074, 3080, 3134, 3139, 3143, 3144, 3150, 3158, 3167, 3170, 3188, 3191, 3230, 3234, 3242
Zero-point energy: 791 kJ/mol
Entropy at 298.15 K (vibrations below 60 cm^-1 counted as 60): 543.2 J/(mol K)
Rotational constants (GHz): 0.747, 0.331, 0.282